**Conformers of OC[C@H]1C[C@@H]2C[C@H]2CC[C@@H]1/C=N/[C@@]1(C(F)F)CCCCCSC1, computed (gas phase, atoms numbered as in the SMILES, hydrogens last, from a machine-learned potential, ±0.4 kJ/mol)**

| conformer | shape | energy above the lowest (kJ/mol) |
| --- | --- | --- |
| 1 | H24-O1-C2-C3 146°; O1-C2-C3-C4 158°; C9-C10-C11-N12 127°; C11-N12-C13-C14 -73°; N12-C13-C14-F15 -44° | 0.00 |
| 2 | H24-O1-C2-C3 76°; O1-C2-C3-C4 -59°; C9-C10-C11-N12 -146°; C11-N12-C13-C14 -147°; N12-C13-C14-F15 -168° | 3.15 |
| 3 | H24-O1-C2-C3 -176°; O1-C2-C3-C4 177°; C9-C10-C11-N12 -141°; C11-N12-C13-C14 -146°; N12-C13-C14-F15 63° | 4.59 |
| 4 | H24-O1-C2-C3 -180°; O1-C2-C3-C4 175°; C9-C10-C11-N12 16°; C11-N12-C13-C14 -77°; N12-C13-C14-F15 -166° | 4.64 |
| 5 | H24-O1-C2-C3 178°; O1-C2-C3-C4 158°; C9-C10-C11-N12 128°; C11-N12-C13-C14 31°; N12-C13-C14-F15 -70° | 7.93 |